Enthalpies of isomers (computed, isolated molecules, 298.15 K, ±0.2 kcal/mol)

C10H13F3

{"isomer": "C=C[C@H]1CC[C@@H](/C=C/C(F)(F)F)C1", "delta_h_relative_to_the_lowest_isomer_listed_kcal_per_mol": 0.0}
{"isomer": "C=C[C@H]1CC[C@H](/C=C/C(F)(F)F)C1", "delta_h_relative_to_the_lowest_isomer_listed_kcal_per_mol": 0.3}
{"isomer": "C=C[C@H]1CC[C@@H](/C=C\\C(F)(F)F)C1", "delta_h_relative_to_the_lowest_isomer_listed_kcal_per_mol": 2.0}
{"isomer": "C=C[C@H]1CC[C@H](/C=C\\C(F)(F)F)C1", "delta_h_relative_to_the_lowest_isomer_listed_kcal_per_mol": 2.3}

C11H11NO

{"isomer": "N#CC/C(O)=C/Cc1ccccc1", "delta_h_relative_to_the_lowest_isomer_listed_kcal_per_mol": 0.0}
{"isomer": "N#CC/C(O)=C\\Cc1ccccc1", "delta_h_relative_to_the_lowest_isomer_listed_kcal_per_mol": 2.9}